Computed forces (±0.009 eV/Å), one bond to hydrogen stretched or pressed. Atoms in the order of the SMILES, hydrogens last

molecule	bond	relaxed length (Å)	length (Å)	force on H, away from its neighbour (eV/Å)	energy above the relaxed shape (eV)
C=C[C@H](O/C=C\[C@H]1CO1)C(F)(F)F	C2–H16	1.083	0.953	6.593	0.375
NC(=O)CNC(=O)CCF	C8–H17	1.089	1.001	3.767	0.151
OCC[C@H](Br)CCc1ccccc1	C11–H26	1.080	1.297	-4.181	0.551
CC(C)(C)/C=C/C=N\[C@H]1CO1	C10–H25	1.082	0.952	6.668	0.383
c1ccc(Cc2cc(C3CC3)n[nH]2)cc1	C10–H24	1.079	0.951	6.691	0.381
N#C[C@H](S)c1ccccc1	C7–H14	1.081	1.296	-4.195	0.555
COC(=O)CC(=O)CC=O	C5–H14	1.092	0.962	6.337	0.366